Reaction thermochemistry, computed (gas phase, 298.15 K, ±3 kJ/mol)

{"reaction": "COCN1CCC(Cl)O1 + Cl = COCN1CCCO1 + ClCl", "delta_h_kj_per_mol": 139.6}
{"reaction": "COCN1OCCC1Cl + Cl = COCN1CCCO1 + ClCl", "delta_h_kj_per_mol": 133.0}
{"reaction": "ClCON1CCCO1 + Cl = CON1CCCO1 + ClCl", "delta_h_kj_per_mol": 129.6}
{"reaction": "CON1OCCC1Cl + Cl = CON1CCCO1 + ClCl", "delta_h_kj_per_mol": 119.1}
{"reaction": "COc1ccc(N2CCCO2)cc1[N+](=O)[O-] + O = COc1ccc(N2CCCO2)cc1 + O[N+](=O)[O-]", "delta_h_kj_per_mol": 105.2}
{"reaction": "COc1ccc(N2CCCO2)cc1Cl + Cl = COc1ccc(N2CCCO2)cc1 + ClCl", "delta_h_kj_per_mol": 116.3}
{"reaction": "ClCOc1ccc(N2CCCO2)cc1 + Cl = COc1ccc(N2CCCO2)cc1 + ClCl", "delta_h_kj_per_mol": 127.5}
{"reaction": "COc1ccc(N2CC(Cl)CO2)cc1 + Cl = COc1ccc(N2CCCO2)cc1 + ClCl", "delta_h_kj_per_mol": 118.2}
{"reaction": "COc1ccc(N2CCCO2)c([N+](=O)[O-])c1 + O = COc1ccc(N2CCCO2)cc1 + O[N+](=O)[O-]", "delta_h_kj_per_mol": 108.5}
{"reaction": "COc1ccc(N2CCCO2)c(Cl)c1 + Cl = COc1ccc(N2CCCO2)cc1 + ClCl", "delta_h_kj_per_mol": 116.9}